# Enthalpies of homolysis (calculated, isolated molecules, 298.15 K, some bonds left out, machine-learned potential, ±2 kJ/mol)

## CCOC1CCCC1SC

bond: radicals formed | enthalpy of homolysis (kJ/mol)
C-H: [CH2]COC1CCCC1SC + hydrogen atom, [H] | 431
C-H: CCOC1[CH]CCC1SC + hydrogen atom, [H] | 417
C-H: CCOC1C[CH]CC1SC + hydrogen atom, [H] | 407
C-H: CCOC1CC[CH]C1SC + hydrogen atom, [H] | 403
C-H: C[CH]OC1CCCC1SC + hydrogen atom, [H] | 394
C-H: [CH2]SC1CCCC1OCC + hydrogen atom, [H] | 391
C-H: CCO[C]1CCCC1SC + hydrogen atom, [H] | 390
C-H: CCOC1CCC[C]1SC + hydrogen atom, [H] | 384
C-C: methyl radical, [CH3] + [CH2]OC1CCCC1SC | 364
C-O: ethyl radical, [CH2]C + CSC1CCCC1[O] | 358
C-O: CC[O] + CSC1[CH]CCC1 | 355
C-S: CCOC1CCCC1[S] + methyl radical, [CH3] | 311
C-S: CCOC1[CH]CCC1 + C[S] | 299

## CCOC1CCCC2(C(=O)OC3CCC3)CCCSC2N1CN

C-H: [CH2]COC1CCCC2(C(=O)OC3CCC3)CCCSC2N1CN + hydrogen atom, [H] | 429
N-H: CCOC1CCCC2(C(=O)OC3CCC3)CCCSC2N1C[NH] + hydrogen atom, [H] | 425
C-H: CCOC1CCCC2(C(=O)OC3[CH]CC3)CCCSC2N1CN + hydrogen atom, [H] | 422
C-H: CCOC1CCCC2(C(=O)OC3C[CH]C3)CCCSC2N1CN + hydrogen atom, [H] | 416
C-H: CCOC1CCCC2(C(=O)O[C]3CCC3)CCCSC2N1CN + hydrogen atom, [H] | 412
C-H: CCOC1[CH]CCC2(C(=O)OC3CCC3)CCCSC2N1CN + hydrogen atom, [H] | 412
C-H: CCOC1CCCC2(C(=O)OC3CCC3)[CH]CCSC2N1CN + hydrogen atom, [H] | 406
C-H: CCOC1CC[CH]C2(C(=O)OC3CCC3)CCCSC2N1CN + hydrogen atom, [H] | 403
C-H: C[CH]OC1CCCC2(C(=O)OC3CCC3)CCCSC2N1CN + hydrogen atom, [H] | 396
C-O: CCOC1CCCC2([C]=O)CCCSC2N1CN + [O]C1CCC1 | 394
C-H: CCOC1CCCC2(C(=O)OC3CCC3)CC[CH]SC2N1CN + hydrogen atom, [H] | 390
C-H: CCOC1CCCC2(C(=O)OC3CCC3)C[CH]CSC2N1CN + hydrogen atom, [H] | 388
C-H: CCOC1CCCC2(C(=O)OC3CCC3)CCCSC2N1[CH]N + hydrogen atom, [H] | 388
C-H: CCO[C]1CCCC2(C(=O)OC3CCC3)CCCSC2N1CN + hydrogen atom, [H] | 386
C-H: CCOC1C[CH]CC2(C(=O)OC3CCC3)CCCSC2N1CN + hydrogen atom, [H] | 384
C-C: CCOC1CCC[C]2CCCSC2N1CN + O=[C]OC1CCC1 | 353
C-O: ethyl radical, [CH2]C + NCN1C([O])CCCC2(C(=O)OC3CCC3)CCCSC12 | 347
C-C: methyl radical, [CH3] + [CH2]OC1CCCC2(C(=O)OC3CCC3)CCCSC2N1CN | 345
C-O: CCOC1CCCC2(C([O])=O)CCCSC2N1CN + [CH]1CCC1 | 344
C-H: CCOC1CCCC2(C(=O)OC3CCC3)CCCS[C]2N1CN + hydrogen atom, [H] | 343
C-N: [CH2]N1C(OCC)CCCC2(C(=O)OC3CCC3)CCCSC12 + amino radical, [NH2] | 334
C-O: CC[O] + NCN1[CH]CCCC2(C(=O)OC3CCC3)CCCSC12 | 318
C-N: CCOC1CCCC2(C(=O)OC3CCC3)CCCSC2[N]1 + [CH2]N | 289

## CCOC1CCCC2NSCC21

C-H: [CH2]COC1CCCC2NSCC21 + hydrogen atom, [H] | 430
C-H: CCOC1[CH]CCC2NSCC21 + hydrogen atom, [H] | 418
C-H: CCOC1C[CH]CC2NSCC21 + hydrogen atom, [H] | 413
C-H: CCOC1CC[CH]C2NSCC21 + hydrogen atom, [H] | 413
C-H: CCOC1CCCC2NSC[C]21 + hydrogen atom, [H] | 407
C-H: CCO[C]1CCCC2NSCC12 + hydrogen atom, [H] | 400
C-H: C[CH]OC1CCCC2NSCC21 + hydrogen atom, [H] | 395
C-H: CCOC1CCC[C]2NSCC21 + hydrogen atom, [H] | 392
C-H: CCOC1CCCC2NS[CH]C21 + hydrogen atom, [H] | 386
C-C: methyl radical, [CH3] + [CH2]OC1CCCC2NSCC21 | 364
C-O: CC[O] + [CH]1CCCC2NSCC12 | 363
C-O: ethyl radical, [CH2]C + [O]C1CCCC2NSCC12 | 360
N-H: CCOC1CCCC2[N]SCC21 + hydrogen atom, [H] | 330

## CCOC1CCCCC(CCc2nncc3cc(NC)ccc23)N1

C-H: CCOC1CCCCC(CCc2nncc3[c]c(NC)ccc23)N1 + hydrogen atom, [H] | 477
C-H: CCOC1CCCCC(CCc2nncc3cc(NC)[c]cc23)N1 + hydrogen atom, [H] | 472
C-H: CCOC1CCCCC(CCc2nncc3cc(NC)c[c]c23)N1 + hydrogen atom, [H] | 469
C-H: CCOC1CCCCC(CCc2nn[c]c3cc(NC)ccc23)N1 + hydrogen atom, [H] | 447
C-N: CCOC1CCCCC(CCc2nncc3c[c]ccc23)N1 + C[NH] | 433
C-H: [CH2]COC1CCCCC(CCc2nncc3cc(NC)ccc23)N1 + hydrogen atom, [H] | 431
C-C: [CH2]CC1CCCCC(OCC)N1 + CNc1ccc2[c]nncc2c1 | 417
C-H: CCOC1CC[CH]CC(CCc2nncc3cc(NC)ccc23)N1 + hydrogen atom, [H] | 412
C-H: CCOC1C[CH]CCC(CCc2nncc3cc(NC)ccc23)N1 + hydrogen atom, [H] | 411
C-H: CCOC1CCCCC([CH]Cc2nncc3cc(NC)ccc23)N1 + hydrogen atom, [H] | 410
C-H: CCOC1CCC[CH]C(CCc2nncc3cc(NC)ccc23)N1 + hydrogen atom, [H] | 408
C-H: CCOC1[CH]CCCC(CCc2nncc3cc(NC)ccc23)N1 + hydrogen atom, [H] | 407
N-H: CCOC1CCCCC(CCc2nncc3cc(NC)ccc23)[N]1 + hydrogen atom, [H] | 396
C-H: C[CH]OC1CCCCC(CCc2nncc3cc(NC)ccc23)N1 + hydrogen atom, [H] | 393
C-H: CCO[C]1CCCCC(CCc2nncc3cc(NC)ccc23)N1 + hydrogen atom, [H] | 390
C-H: CCOC1CCCCC(C[CH]c2nncc3cc(NC)ccc23)N1 + hydrogen atom, [H] | 387
C-H: [CH2]Nc1ccc2c(CCC3CCCCC(OCC)N3)nncc2c1 + hydrogen atom, [H] | 385
C-H: CCOC1CCCC[C](CCc2nncc3cc(NC)ccc23)N1 + hydrogen atom, [H] | 378
N-H: CCOC1CCCCC(CCc2nncc3cc([N]C)ccc23)N1 + hydrogen atom, [H] | 376
C-C: methyl radical, [CH3] + [CH2]OC1CCCCC(CCc2nncc3cc(NC)ccc23)N1 | 365
C-O: ethyl radical, [CH2]C + CNc1ccc2c(CCC3CCCCC([O])N3)nncc2c1 | 362
C-C: CCOC1CCCC[CH]N1 + [CH2]Cc1nncc2cc(NC)ccc12 | 357
C-O: CC[O] + CNc1ccc2c(CCC3CCCC[CH]N3)nncc2c1 | 356
C-C: [CH2]C1CCCCC(OCC)N1 + [CH2]c1nncc2cc(NC)ccc12 | 341
C-N: CCOC1CCCCC(CCc2nncc3cc([NH])ccc23)N1 + methyl radical, [CH3] | 313

## CCOC1CCCCC1

C-H: [CH2]COC1CCCCC1 + hydrogen atom, [H] | 429
C-H: CCOC1[CH]CCCC1 + hydrogen atom, [H] | 416
C-H: CCOC1CC[CH]CC1 + hydrogen atom, [H] | 415
C-H: CCOC1C[CH]CCC1 + hydrogen atom, [H] | 413
C-H: CCO[C]1CCCCC1 + hydrogen atom, [H] | 398
C-H: C[CH]OC1CCCCC1 + hydrogen atom, [H] | 393
C-O: CC[O] + [CH]1CCCCC1 | 363
C-C: methyl radical, [CH3] + [CH2]OC1CCCCC1 | 362
C-O: ethyl radical, [CH2]C + [O]C1CCCCC1 | 358

## CCOC1CCCCC1C(=O)OC

C-H: [CH2]COC1CCCCC1C(=O)OC + hydrogen atom, [H] | 428
C-O: CCOC1CCCCC1[C]=O + methoxy radical, C[O] | 422
C-H: CCOC1CCC[CH]C1C(=O)OC + hydrogen atom, [H] | 419
C-H: CCOC1[CH]CCCC1C(=O)OC + hydrogen atom, [H] | 418
C-H: CCOC1CC[CH]CC1C(=O)OC + hydrogen atom, [H] | 416
C-H: CCOC1C[CH]CCC1C(=O)OC + hydrogen atom, [H] | 415
C-H: CCO[C]1CCCCC1C(=O)OC + hydrogen atom, [H] | 406
C-H: C[CH]OC1CCCCC1C(=O)OC + hydrogen atom, [H] | 395
C-H: CCOC1CCCC[C]1C(=O)OC + hydrogen atom, [H] | 394
C-C: CCOC1[CH]CCCC1 + CO[C]=O | 393
C-O: CC[O] + COC(=O)C1[CH]CCCC1 | 368
C-O: CCOC1CCCCC1C([O])=O + methyl radical, [CH3] | 366
C-C: methyl radical, [CH3] + [CH2]OC1CCCCC1C(=O)OC | 364
C-O: ethyl radical, [CH2]C + COC(=O)C1CCCCC1[O] | 363

## CCOC1CCCCC1S

C-H: [CH2]COC1CCCCC1S + hydrogen atom, [H] | 429
C-H: CCOC1[CH]CCCC1S + hydrogen atom, [H] | 417
C-H: CCOC1CCC[CH]C1S + hydrogen atom, [H] | 415
C-H: CCOC1CC[CH]CC1S + hydrogen atom, [H] | 415
C-H: CCOC1C[CH]CCC1S + hydrogen atom, [H] | 415
C-H: C[CH]OC1CCCCC1S + hydrogen atom, [H] | 395
C-H: CCO[C]1CCCCC1S + hydrogen atom, [H] | 394
C-H: CCOC1CCCC[C]1S + hydrogen atom, [H] | 387
S-H: CCOC1CCCCC1[S] + hydrogen atom, [H] | 370
C-C: methyl radical, [CH3] + [CH2]OC1CCCCC1S | 364
C-O: CC[O] + SC1[CH]CCCC1 | 364
C-O: ethyl radical, [CH2]C + [O]C1CCCCC1S | 361
C-S: CCOC1[CH]CCCC1 + sulfanyl radical, [SH] | 318